Distorted molecules, computed positions (Å), displacements from the relaxed shape (Å), forces (eV/Å, ±0.009) and work on the way back, half of force times distance (eV). Atoms in the order of the SMILES, hydrogens last

## CC/C=C/C(=O)OO

| atom | x (Å) | y (Å) | z (Å) | dx (Å) | dy (Å) | dz (Å) | Fx (eV/Å) | Fy (eV/Å) | Fz (eV/Å) | work (eV) |
| --- | --- | --- | --- | --- | --- | --- | --- | --- | --- | --- |
| C1 | 1.758 | -0.130 | 1.761 | -0.011 | 0.014 | 0.077 | 0.895 | 1.177 | 0.258 | -0.013 |
| C2 | 1.640 | 0.855 | 0.548 | 0.005 | -0.017 | -0.015 | 2.658 | 3.611 | 3.748 | 0.052 |
| C3 | 0.504 | 0.705 | -0.287 | 0.070 | -0.004 | 0.020 | 0.436 | 0.660 | -0.093 | -0.013 |
| C4 | -0.433 | -0.177 | -0.144 | 0.054 | 0.074 | 0.044 | -3.397 | -3.506 | -0.277 | 0.228 |
| C5 | -1.582 | -0.229 | -1.161 | 0.038 | 0.059 | -0.041 | 1.867 | -2.322 | 3.842 | 0.112 |
| O6 | -1.719 | 0.524 | -2.037 | 0.145 | 0.049 | -0.011 | -1.375 | 1.552 | -2.508 | 0.048 |
| O7 | -2.391 | -1.341 | -0.862 | 0.029 | -0.001 | -0.022 | 1.198 | 1.667 | -0.138 | -0.018 |
| O8 | -3.500 | -1.380 | -1.727 | 0.028 | -0.003 | 0.023 | -0.999 | -3.968 | 1.551 | -0.010 |
| H9 | 1.812 | -1.102 | 1.318 | -0.018 | 0.057 | 0.025 | 0.446 | -0.850 | -0.122 | 0.030 |
| H10 | 2.751 | 0.074 | 2.379 | 0.081 | 0.029 | 0.115 | -2.430 | -0.428 | -1.131 | 0.170 |
| H11 | 0.806 | -0.186 | 2.362 | -0.111 | -0.091 | 0.000 | 1.221 | 0.590 | -0.257 | 0.095 |
| H12 | 1.594 | 2.090 | 0.986 | -0.023 | 0.205 | 0.013 | -0.111 | -3.332 | -0.942 | 0.346 |
| H13 | 2.617 | 0.983 | 0.012 | 0.098 | 0.142 | 0.093 | -0.895 | -0.623 | 0.165 | 0.080 |
| H14 | 0.414 | 1.465 | -0.997 | 0.117 | 0.033 | 0.106 | -0.404 | 0.807 | -1.434 | 0.086 |
| H15 | -0.492 | -1.039 | 0.575 | -0.046 | -0.019 | 0.007 | 0.472 | 1.237 | -0.602 | 0.025 |
| H16 | -3.474 | -0.601 | -2.181 | -0.149 | -0.014 | 0.113 | 0.416 | 3.728 | -2.059 | 0.173 |

Sum of the work: 1.391 eV. Energy above the relaxed shape: 1.523 eV

## O=[N+]([O-])N1CCC(Br)CC1

| atom | x (Å) | y (Å) | z (Å) | dx (Å) | dy (Å) | dz (Å) | Fx (eV/Å) | Fy (eV/Å) | Fz (eV/Å) | work (eV) |
| --- | --- | --- | --- | --- | --- | --- | --- | --- | --- | --- |
| O1 | 1.887 | -1.181 | 1.785 | -0.087 | -0.089 | 0.063 | 9.702 | -0.858 | -1.567 | 0.433 |
| N2 | 0.811 | -0.931 | 1.622 | 0.055 | 0.075 | -0.110 | -11.287 | -1.546 | 4.936 | 0.640 |
| O3 | 0.044 | -0.905 | 2.567 | -0.023 | -0.096 | -0.153 | -1.509 | 2.252 | 4.840 | 0.461 |
| N4 | -0.083 | -1.231 | 0.624 | -0.177 | -0.023 | 0.098 | 6.927 | 0.713 | -6.309 | 0.930 |
| C5 | 0.991 | -0.706 | -0.508 | 0.083 | 0.224 | 0.151 | -5.327 | -8.166 | -4.770 | 1.496 |
| C6 | 0.905 | 0.678 | -0.799 | -0.165 | 0.107 | 0.068 | 12.951 | -1.888 | -0.728 | 1.194 |
| C7 | -0.197 | 1.334 | -0.785 | 0.078 | 0.051 | 0.109 | -8.948 | 6.124 | -3.492 | 0.383 |
| Br8 | -1.367 | 0.901 | -2.413 | -0.150 | 0.049 | 0.154 | -0.054 | -0.380 | -2.047 | 0.163 |
| C9 | -1.195 | 0.831 | 0.083 | -0.049 | -0.074 | -0.212 | -0.189 | 3.021 | 9.089 | 1.071 |
| C10 | -1.383 | -0.582 | 0.449 | -0.143 | 0.024 | -0.017 | 5.926 | -0.016 | -7.718 | 0.358 |
| H11 | 0.521 | -1.519 | -1.321 | 0.151 | -0.143 | 0.173 | 0.388 | 2.664 | 0.533 | 0.115 |
| H12 | 1.895 | -1.279 | -0.622 | 0.031 | 0.146 | -0.069 | 0.828 | 0.730 | 1.588 | -0.011 |
| H13 | 1.516 | 0.946 | -1.874 | -0.107 | 0.179 | -0.090 | -0.967 | -0.721 | 3.308 | 0.162 |
| H14 | 1.558 | 0.923 | 0.260 | -0.090 | -0.059 | 0.295 | -1.108 | 1.073 | -2.690 | 0.379 |
| H15 | -0.156 | 2.436 | -1.155 | -0.011 | 0.078 | -0.201 | -0.075 | -1.759 | 1.975 | 0.267 |
| H16 | -2.085 | 1.338 | 0.354 | 0.057 | 0.004 | 0.163 | -0.966 | 0.976 | -1.195 | 0.123 |
| H17 | -0.631 | 1.346 | 1.291 | 0.062 | 0.012 | 0.099 | -1.117 | -1.418 | -2.352 | 0.160 |
| H18 | -1.599 | -1.135 | -0.526 | 0.126 | -0.076 | -0.130 | -0.656 | 0.546 | 1.197 | 0.140 |
| H19 | -1.875 | -0.930 | 1.178 | -0.086 | -0.054 | -0.181 | -4.518 | -1.348 | 5.401 | 0.258 |

Sum of the work: 8.721 eV. Energy above the relaxed shape: 9.217 eV

## C=C(C)[C@@H](O)CC(=O)COC(C)=O

| atom | x (Å) | y (Å) | z (Å) | dx (Å) | dy (Å) | dz (Å) | Fx (eV/Å) | Fy (eV/Å) | Fz (eV/Å) | work (eV) |
| --- | --- | --- | --- | --- | --- | --- | --- | --- | --- | --- |
| C1 | -1.977 | -3.508 | 1.185 | 0.050 | -0.131 | -0.038 | -4.757 | 11.527 | -7.159 | 0.738 |
| C2 | -0.932 | -2.749 | 0.902 | -0.044 | 0.032 | 0.033 | 0.759 | -1.529 | 0.847 | 0.027 |
| C3 | 0.369 | -3.207 | 1.431 | -0.087 | 0.070 | 0.116 | 2.152 | -2.424 | -4.626 | 0.447 |
| C4 | -0.928 | -1.552 | 0.061 | -0.050 | 0.018 | 0.085 | 2.049 | -0.709 | -3.611 | 0.211 |
| O5 | -2.242 | -1.319 | -0.447 | -0.055 | -0.025 | 0.030 | 0.978 | -0.137 | 1.530 | 0.002 |
| C6 | -0.183 | -0.433 | 0.723 | 0.126 | -0.080 | 0.021 | -9.535 | 4.868 | -3.894 | 0.836 |
| C7 | -0.221 | 0.983 | -0.183 | 0.034 | 0.113 | -0.006 | -4.310 | -10.445 | -4.965 | 0.649 |
| O8 | -0.766 | 0.745 | -1.342 | -0.194 | -0.118 | 0.002 | 2.631 | 2.670 | 4.011 | 0.409 |
| C9 | 0.129 | 2.100 | 0.491 | -0.074 | -0.047 | -0.014 | 4.527 | 5.361 | -1.802 | 0.281 |
| O10 | 0.433 | 3.176 | -0.506 | -0.025 | -0.003 | -0.078 | 0.468 | -1.327 | 1.829 | 0.075 |
| C11 | 1.696 | 2.891 | -1.186 | 0.147 | -0.063 | 0.011 | -18.322 | 21.341 | -3.494 | 2.038 |
| C12 | 1.649 | 3.905 | -2.196 | -0.031 | -0.089 | 0.066 | 3.563 | 4.400 | -2.912 | 0.347 |
| O13 | 2.287 | 2.077 | -1.071 | -0.001 | 0.055 | -0.053 | 16.739 | -22.823 | 4.350 | 0.751 |
| H14 | -3.062 | -2.865 | 0.874 | -0.083 | 0.141 | -0.005 | 3.015 | -2.804 | 0.868 | 0.325 |
| H15 | -1.944 | -4.225 | 1.735 | 0.068 | 0.028 | -0.120 | 0.142 | -8.390 | 6.249 | 0.488 |
| H16 | 0.882 | -2.552 | 2.008 | -0.062 | 0.022 | 0.015 | 1.330 | 2.224 | 1.849 | 0.003 |
| H17 | 1.124 | -3.354 | 0.443 | 0.001 | 0.064 | -0.021 | -1.673 | 0.377 | 2.374 | 0.014 |
| H18 | 0.432 | -4.180 | 1.915 | 0.074 | 0.046 | 0.079 | -0.665 | 0.050 | -0.021 | 0.024 |
| H19 | -0.187 | -1.684 | -0.862 | 0.040 | 0.100 | 0.019 | -1.609 | -0.717 | 1.257 | 0.056 |
| H20 | -2.064 | -0.730 | -1.159 | 0.028 | -0.108 | 0.001 | -0.134 | 0.926 | -0.929 | 0.052 |
| H21 | 0.661 | -0.547 | 1.074 | -0.049 | -0.007 | 0.020 | 8.342 | -1.792 | 3.241 | 0.166 |
| H22 | -0.889 | -0.214 | 1.486 | 0.027 | -0.080 | -0.100 | -0.281 | 0.853 | 1.552 | 0.116 |
| H23 | -0.610 | 2.481 | 1.060 | -0.010 | -0.027 | -0.087 | -2.587 | 1.044 | 1.988 | 0.088 |
| H24 | 1.031 | 1.986 | 1.087 | -0.053 | 0.044 | -0.027 | -0.080 | -0.413 | 0.232 | 0.010 |
| H25 | 1.618 | 4.925 | -1.774 | 0.045 | -0.063 | 0.062 | -0.643 | -0.536 | 0.214 | -0.009 |
| H26 | 2.646 | 4.067 | -2.793 | 0.006 | 0.177 | -0.038 | -1.579 | -1.142 | 0.966 | 0.124 |
| H27 | 0.871 | 3.842 | -2.932 | -0.006 | -0.009 | 0.050 | -0.516 | -0.448 | 0.056 | -0.005 |

Sum of the work: 8.262 eV. Energy above the relaxed shape: 7.578 eV

## CC/C=C\[C@@H]1C[C@@H]1N(C)C

| atom | x (Å) | y (Å) | z (Å) | dx (Å) | dy (Å) | dz (Å) | Fx (eV/Å) | Fy (eV/Å) | Fz (eV/Å) | work (eV) |
| --- | --- | --- | --- | --- | --- | --- | --- | --- | --- | --- |
| C1 | -1.778 | 3.475 | 0.812 | -0.083 | 0.043 | 0.161 | -3.373 | -1.085 | -8.769 | 0.589 |
| C2 | -1.945 | 2.179 | 1.275 | -0.014 | 0.125 | 0.010 | -0.597 | -6.745 | 3.956 | 0.398 |
| C3 | -0.559 | 1.446 | 1.566 | 0.086 | 0.060 | -0.075 | -1.123 | -1.162 | 1.812 | 0.151 |
| C4 | -0.222 | 0.054 | 1.202 | -0.064 | -0.178 | 0.030 | 3.247 | 8.607 | 3.750 | 0.814 |
| C5 | -0.679 | -0.685 | 0.151 | 0.118 | -0.033 | -0.030 | -7.705 | 3.602 | -3.640 | 0.459 |
| C6 | -0.527 | -2.014 | 0.275 | 0.132 | 0.139 | -0.069 | -1.646 | -11.499 | 4.778 | 1.073 |
| C7 | 0.071 | -1.580 | -0.926 | 0.012 | -0.119 | -0.160 | 7.447 | 3.400 | 11.739 | 1.097 |
| N8 | 1.456 | -1.207 | -0.534 | -0.026 | 0.140 | 0.142 | 1.385 | -4.536 | -5.039 | 0.693 |
| C9 | 2.020 | -0.192 | -1.552 | 0.074 | 0.003 | -0.122 | -4.768 | 0.023 | 4.013 | 0.421 |
| C10 | 2.082 | -2.583 | -0.960 | -0.041 | -0.020 | 0.182 | 2.611 | 3.055 | -3.705 | 0.421 |
| H11 | -1.297 | 3.255 | -0.218 | -0.167 | -0.095 | 0.059 | -0.032 | 0.597 | 1.038 | -0.005 |
| H12 | -1.152 | 4.099 | 1.172 | -0.030 | 0.035 | -0.159 | 3.775 | 4.239 | 3.401 | 0.253 |
| H13 | -2.686 | 3.908 | 0.342 | -0.050 | -0.029 | -0.095 | 0.178 | 0.291 | 1.241 | 0.068 |
| H14 | -2.341 | 1.388 | 0.579 | 0.160 | -0.047 | 0.007 | -0.583 | 1.557 | 0.258 | 0.082 |
| H15 | -2.660 | 2.133 | 2.269 | -0.112 | -0.033 | 0.109 | 1.838 | -0.153 | -2.087 | 0.214 |
| H16 | -0.088 | 2.055 | 2.485 | -0.045 | 0.136 | 0.113 | -0.171 | -2.041 | -2.100 | 0.254 |
| H17 | 0.815 | -0.081 | 1.607 | 0.013 | 0.030 | 0.070 | -1.173 | -0.850 | -0.378 | 0.034 |
| H18 | -1.867 | -0.212 | -0.358 | -0.132 | 0.102 | -0.123 | 3.451 | -1.591 | 1.642 | 0.410 |
| H19 | -0.103 | -2.686 | 1.319 | -0.055 | -0.202 | 0.148 | 0.569 | 2.882 | -2.740 | 0.509 |
| H20 | -1.214 | -2.902 | 0.277 | 0.298 | -0.130 | 0.167 | -1.012 | 1.640 | -1.109 | 0.350 |
| H21 | -0.424 | -1.518 | -1.676 | -0.079 | 0.073 | 0.096 | -4.780 | 0.264 | -9.877 | 0.276 |
| H22 | 3.007 | -0.216 | -1.450 | -0.020 | -0.113 | -0.123 | 4.177 | 0.454 | 0.914 | 0.124 |
| H23 | 1.495 | 0.633 | -0.960 | 0.016 | -0.073 | 0.078 | 1.084 | 0.185 | -2.198 | 0.084 |
| H24 | 1.855 | -0.407 | -2.572 | 0.148 | -0.130 | -0.071 | -1.180 | 0.019 | -1.118 | 0.049 |
| H25 | 1.762 | -3.522 | -0.559 | -0.008 | -0.113 | -0.005 | -0.156 | -0.012 | 0.434 | 0.000 |
| H26 | 2.216 | -2.586 | -2.154 | 0.305 | 0.181 | 0.049 | -2.264 | -0.594 | 1.476 | 0.363 |
| H27 | 3.150 | -2.398 | -1.114 | -0.052 | 0.079 | -0.094 | 0.800 | -0.545 | 2.307 | 0.151 |

Sum of the work: 9.330 eV. Energy above the relaxed shape: 9.852 eV

## CC(=O)O[C@@H](Cl)Cc1ccccc1

| atom | x (Å) | y (Å) | z (Å) | dx (Å) | dy (Å) | dz (Å) | Fx (eV/Å) | Fy (eV/Å) | Fz (eV/Å) | work (eV) |
| --- | --- | --- | --- | --- | --- | --- | --- | --- | --- | --- |
| C1 | 1.918 | -2.525 | 1.361 | 0.000 | 0.000 | 0.000 | 0.660 | 3.103 | 1.277 | 0.000 |
| C2 | 1.037 | -2.402 | 0.159 | 0.000 | 0.000 | 0.000 | -0.018 | 0.275 | 0.087 | 0.000 |
| O3 | 1.280 | -2.792 | -0.948 | 0.000 | 0.000 | 0.000 | 0.039 | -0.038 | 0.023 | 0.000 |
| O4 | -0.117 | -1.753 | 0.490 | 0.000 | 0.000 | 0.000 | 0.005 | -0.034 | -0.010 | 0.000 |
| C5 | -1.042 | -1.563 | -0.551 | 0.000 | 0.000 | 0.000 | -0.004 | 0.007 | -0.021 | 0.000 |
| Cl6 | -2.114 | -2.992 | -0.663 | 0.000 | 0.000 | 0.000 | -0.005 | -0.006 | 0.001 | 0.000 |
| C7 | -1.854 | -0.322 | -0.239 | 0.000 | 0.000 | 0.000 | 0.014 | -0.002 | -0.008 | 0.000 |
| C8 | -0.981 | 0.904 | -0.241 | 0.000 | 0.000 | 0.000 | -0.003 | -0.017 | 0.015 | 0.000 |
| C9 | -0.702 | 1.568 | -1.434 | 0.000 | 0.000 | 0.000 | -0.001 | 0.019 | -0.013 | 0.000 |
| C10 | 0.138 | 2.677 | -1.450 | 0.000 | 0.000 | 0.000 | -0.008 | -0.028 | 0.010 | 0.000 |
| C11 | 0.710 | 3.133 | -0.267 | 0.000 | 0.000 | 0.000 | -0.002 | -0.008 | -0.007 | 0.000 |
| C12 | 0.437 | 2.477 | 0.928 | 0.000 | 0.000 | 0.000 | -0.017 | -0.014 | 0.024 | 0.000 |
| C13 | -0.403 | 1.368 | 0.940 | 0.000 | 0.000 | 0.000 | 0.015 | 0.014 | -0.027 | 0.000 |
| H14 | 2.163 | -1.337 | 1.844 | 0.041 | 0.198 | 0.081 | -0.763 | -3.656 | -1.497 | 0.438 |
| H15 | 2.842 | -3.019 | 1.083 | 0.000 | 0.000 | 0.000 | 0.052 | 0.170 | 0.051 | 0.000 |
| H16 | 1.402 | -3.097 | 2.131 | 0.000 | 0.000 | 0.000 | 0.033 | 0.189 | 0.076 | 0.000 |
| H17 | -0.523 | -1.504 | -1.503 | 0.000 | 0.000 | 0.000 | -0.007 | -0.003 | 0.013 | 0.000 |
| H18 | -2.637 | -0.239 | -0.991 | 0.000 | 0.000 | 0.000 | -0.003 | -0.001 | -0.002 | 0.000 |
| H19 | -2.331 | -0.463 | 0.730 | 0.000 | 0.000 | 0.000 | -0.003 | 0.003 | 0.004 | 0.000 |
| H20 | -1.150 | 1.220 | -2.357 | 0.000 | 0.000 | 0.000 | 0.008 | 0.004 | 0.016 | 0.000 |
| H21 | 0.343 | 3.183 | -2.382 | 0.000 | 0.000 | 0.000 | 0.003 | 0.010 | -0.013 | 0.000 |
| H22 | 1.362 | 3.994 | -0.277 | 0.000 | 0.000 | 0.000 | 0.004 | 0.012 | -0.002 | 0.000 |
| H23 | 0.875 | 2.829 | 1.852 | 0.000 | 0.000 | 0.000 | 0.002 | 0.002 | -0.007 | 0.000 |
| H24 | -0.611 | 0.855 | 1.869 | 0.000 | 0.000 | 0.000 | 0.000 | -0.001 | 0.012 | 0.000 |

Sum of the work: 0.438 eV. Energy above the relaxed shape: 0.537 eV